Relaxed molecules: computed positions (Å); atoms in the order of the SMILES, hydrogens last

CC(C)[C@H](F)CBr:

C1: at (1.025, -1.554, -0.536)
C2: at (-0.080, -0.531, -0.297)
C3: at (-0.877, -0.866, 0.958)
C4: at (0.524, 0.863, -0.246)
F5: at (1.453, 0.921, 0.800)
C6: at (-0.433, 2.004, 0.022)
Br7: at (-1.717, 2.179, -1.420)
H8: at (0.601, -2.551, -0.653)
H9: at (1.717, -1.574, 0.303)
H10: at (1.592, -1.319, -1.437)
H11: at (-0.754, -0.536, -1.156)
H12: at (-0.253, -0.777, 1.847)
H13: at (-1.240, -1.892, 0.903)
H14: at (-1.746, -0.220, 1.076)
H15: at (1.077, 1.058, -1.167)
H16: at (-0.996, 1.853, 0.935)
H17: at (0.107, 2.943, 0.069)

N#C[C@H](c1ccccc1)c1ccncc1:

N1: at (-3.020, -1.184, -1.534)
C2: at (-2.101, -1.102, -0.836)
C3: at (-0.922, -0.985, 0.027)
C4: at (-0.886, 0.374, 0.705)
C5: at (-0.800, 0.462, 2.090)
C6: at (-0.729, 1.705, 2.711)
C7: at (-0.745, 2.864, 1.947)
C8: at (-0.835, 2.780, 0.559)
C9: at (-0.902, 1.540, -0.060)
C10: at (0.362, -1.259, -0.741)
C11: at (1.570, -1.284, -0.048)
C12: at (2.741, -1.528, -0.748)
N13: at (2.788, -1.739, -2.069)
C14: at (1.627, -1.710, -2.720)
C15: at (0.396, -1.478, -2.110)
H16: at (-1.021, -1.748, 0.802)
H17: at (-0.795, -0.442, 2.686)
H18: at (-0.664, 1.765, 3.787)
H19: at (-0.694, 3.831, 2.427)
H20: at (-0.852, 3.680, -0.039)
H21: at (-0.974, 1.473, -1.138)
H22: at (1.602, -1.104, 1.018)
H23: at (3.689, -1.555, -0.229)
H24: at (1.675, -1.881, -3.788)
H25: at (-0.510, -1.476, -2.701)

COC(=O)CNC(=O)[C@H](N)S(C)(=O)=O:

C1: at (-2.456, 1.578, 4.240)
O2: at (-1.330, 1.669, 3.355)
C3: at (-1.456, 0.970, 2.228)
O4: at (-2.417, 0.305, 1.937)
C5: at (-0.234, 1.126, 1.360)
N6: at (-0.401, 0.330, 0.176)
C7: at (0.541, 0.319, -0.776)
O8: at (1.577, 0.966, -0.716)
C9: at (0.229, -0.562, -1.979)
N10: at (-0.964, -1.352, -1.813)
S11: at (1.607, -1.705, -2.320)
C12: at (3.054, -0.754, -2.637)
O13: at (1.241, -2.377, -3.536)
O14: at (1.794, -2.471, -1.119)
H15: at (-3.351, 1.949, 3.748)
H16: at (-2.614, 0.546, 4.540)
H17: at (-2.203, 2.193, 5.095)
H18: at (0.649, 0.818, 1.921)
H19: at (-0.099, 2.181, 1.118)
H20: at (-1.274, -0.154, 0.030)
H21: at (0.138, 0.079, -2.856)
H22: at (-0.783, -2.119, -1.172)
H23: at (-1.234, -1.762, -2.697)
H24: at (3.815, -1.488, -2.902)
H25: at (2.858, -0.094, -3.477)
H26: at (3.315, -0.194, -1.748)